**Computed geometry (gas phase, Å, at the energy minimum)**

**O=C(O)C[C@H]1CC[C@@H](Cl)CC1, C8H13ClO2**

Rotational constants (GHz): 2.152, 0.436, 0.431

24
C8H13ClO2
C -0.39 0.04 0.40
H 1.11 -1.29 -2.44
C -0.12 -0.11 -1.10
H 1.56 -1.75 1.28
O -3.56 1.94 0.16
H -1.45 1.37 1.74
C 1.94 -0.80 0.88
C 0.92 0.30 1.14
H -1.07 2.09 0.19
H 0.73 0.38 2.22
C -2.78 0.83 0.21
C 0.90 -1.21 -1.37
H -4.44 1.64 -0.10
Cl 3.08 0.42 -1.27
C 2.19 -1.01 -0.60
O -3.20 -0.26 -0.06
H -1.05 -0.33 -1.62
C -1.39 1.16 0.67
H 2.88 -0.59 1.39
H -0.82 -0.89 0.76
H 0.48 -2.17 -1.05
H 1.33 1.26 0.83
H 0.27 0.84 -1.49
H 2.87 -1.84 -0.76

**O=C(O)C[C@H]1CC[C@H](Cl)CC1, C8H13ClO2**

Rotational constants (GHz): 2.825, 0.378, 0.353

24
C8H13ClO2
H 2.16 -0.21 -0.95
H -1.93 0.26 -1.47
H 1.85 -1.61 1.04
C -1.57 1.02 -0.77
C 0.68 1.06 -1.87
H 1.41 1.71 -2.37
Cl -1.26 2.65 -2.92
H -2.42 1.63 -0.49
H -1.70 -0.29 0.94
H -0.24 2.70 -0.83
H -0.05 -1.28 -0.60
C 0.90 -1.14 1.30
O 0.48 -2.55 3.14
H -0.10 -3.26 3.45
O -0.90 -2.74 1.39
H 1.13 -0.40 2.07
C 0.28 -0.49 0.08
C 0.05 -2.21 1.91
C 1.29 0.39 -0.65
C -0.95 0.34 0.45
H -0.65 1.11 1.18
C -0.53 1.87 -1.47
H 1.67 1.15 0.04
H 0.37 0.31 -2.60

**c1csc(-c2cc(-c3ccncc3)on2)c1, C12H8N2OS**

Rotational constants (GHz): 1.989, 0.196, 0.178

24
C12H8N2OS
H -2.91 -1.18 1.24
H 4.72 0.67 -2.82
C -3.87 1.19 3.37
H 3.09 1.55 -1.18
C -2.03 0.71 1.81
O 1.04 1.49 0.20
C -0.34 -0.23 0.09
H 2.53 -2.75 -3.39
H -0.80 -1.17 -0.17
H -4.51 1.65 4.10
N -0.00 1.77 1.08
N 3.71 -1.08 -3.19
C 2.93 0.59 -1.64
C -0.82 0.75 1.01
C -4.03 -0.01 2.74
H -4.87 -0.66 2.91
C 2.63 -1.80 -2.88
S -2.43 1.99 2.89
C 3.84 0.09 -2.56
H 0.81 -2.03 -1.78
C -2.97 -0.29 1.84
C 1.81 -0.17 -1.34
C 1.66 -1.40 -1.98
C 0.82 0.30 -0.38

**CO[C@@](O)(CCF)C1CC1, C7H13FO2**

Rotational constants (GHz): 1.970, 0.986, 0.815

23
C7H13FO2
H -2.01 -2.59 0.47
C -0.75 1.05 -0.06
C -1.25 1.65 1.22
H -2.45 -0.88 0.58
H 2.59 -1.28 -2.28
H 1.56 -0.81 1.06
H -0.93 1.18 2.14
C 1.93 -1.37 -1.42
H 1.77 0.74 -1.10
C 1.11 -0.11 -1.24
H -1.23 -1.56 1.68
H 0.54 0.05 -2.16
H 0.80 2.35 0.82
C 0.13 -0.17 -0.07
H -0.49 3.26 -0.11
C -1.64 -1.60 0.67
O 0.80 -0.22 1.16
H -1.42 1.09 -0.91
F 2.74 -1.58 -0.30
C -0.20 2.36 0.42
O -0.62 -1.35 -0.29
H 1.29 -2.24 -1.53
H -2.25 2.05 1.23

**CSc1cc(/C(CN)=N/O)nnc1OC(F)(F)F, C8H9F3N4O2S**

Rotational constants (GHz): 0.606, 0.216, 0.167

27
C8H9F3N4O2S
F 1.69 4.46 -1.51
N 1.27 -2.38 3.06
C -0.28 0.43 -1.46
H -0.73 -2.97 3.22
N 0.85 1.15 0.55
H 1.59 -3.24 2.64
F 0.86 3.93 0.39
C 1.53 3.47 -0.65
C 0.48 1.34 -0.69
O -1.14 -4.26 1.36
H -0.45 -1.23 3.19
H -2.06 2.48 -2.38
C -0.59 -0.75 -0.82
O 0.84 2.50 -1.32
H -0.59 3.06 -3.21
H -1.16 -1.52 -1.30
F 2.72 3.06 -0.26
N 0.53 0.01 1.17
C -0.15 -2.18 2.76
H 1.80 -1.62 2.66
H -1.93 2.36 -4.14
N -0.91 -3.12 0.59
C -1.38 2.32 -3.21
C -0.45 -2.14 1.28
S -0.72 0.63 -3.15
C -0.16 -0.92 0.51
H -1.48 -4.88 0.71

**CSc1cc(/C(CN)=N\O)nnc1OC(F)(F)F, C8H9F3N4O2S**

Rotational constants (GHz): 0.560, 0.239, 0.182

27
C8H9F3N4O2S
C 0.76 0.47 -0.80
H 1.49 0.90 -1.46
C -1.46 -1.34 -3.50
C -1.31 -0.52 -0.32
C -0.45 0.03 -1.29
H 3.17 1.48 3.02
N 3.42 0.92 0.73
F -3.82 -0.63 1.03
C 2.26 0.80 1.25
N 1.22 2.23 3.03
H 0.28 1.91 2.86
O -2.53 -0.94 -0.77
H 4.43 0.63 -0.80
H 1.38 3.05 2.47
F -3.01 -2.59 0.67
H -2.44 -1.55 -3.10
H 1.90 0.29 3.28
C 1.02 0.34 0.57
N -1.04 -0.63 0.95
F -4.50 -1.78 -0.64
C -3.45 -1.48 0.10
O 3.49 0.53 -0.62
C 2.17 1.18 2.71
S -0.86 0.28 -2.98
H -0.75 -2.11 -3.21
H -1.50 -1.29 -4.58
N 0.13 -0.19 1.42